**Reaction thermochemistry, computed (gas phase, 298.15 K, machine-learned potential, ±3 kJ/mol)**

reaction: heat of reaction (kJ/mol) | Gibbs energy of reaction (kJ/mol)
- NCC1CCCCC1C(=O)O → aminomethylcyclohexane, NCC1CCCCC1 + carbon dioxide, O=C=O: -18 | -68
- NCC1CCCCC1C(=O)O + methanol, CO → COC(=O)C1CCCCC1CN + water, O: -20 | -18
- NCC1CCCCC1C(=O)O + chlorine, ClCl → NCC1CC(Cl)CCC1C(=O)O + hydrogen chloride, Cl: -133 | -131
- NCC1CCCCC1C(=O)O + methane, C → CC1CCCCC1C(=O)O + methylamine, CN: 21 | 8
- NCC1CCCCC1C(F)(F)F + chlorine, ClCl → NCC1CC(Cl)CCC1C(F)(F)F + hydrogen chloride, Cl: -134 | -131
- NCC1CCCCC1C(F)(F)F + methane, C → CC1CCCCC1CN + fluoroform, FC(F)F: 41 | 32
- NCC1CCCCC1C(F)(F)F + methane, C → CC1CCCCC1C(F)(F)F + methylamine, CN: 20 | 10
- NCC1CCCCC1C(F)(F)F + chlorine, ClCl → NCC1C(Cl)CCCC1C(F)(F)F + hydrogen chloride, Cl: -130 | -129
- NCC1CCCCC1C1CC1 + chlorine, ClCl → NCC1(Cl)CCCCC1C1CC1 + hydrogen chloride, Cl: -143 | -138
- NCC1CCCCC1C1CC1 + hydrogen, [H][H] → CC(C)C1CCCCC1CN: -147 | -113
- NCC1CCCCC1C1CC1 + chlorine, ClCl → NCC1C(Cl)CCCC1C1CC1 + hydrogen chloride, Cl: -136 | -133
- NCC1CCCCC1C1CC1 + hydrogen, [H][H] → CCCC1CCCCC1CN: -139 | -105
- NCC1CCCCC1C=O + methanol, CO → COC(O)C1CCCCC1CN: -49 | 6
- NCC1CCCCC1C=O + chlorine, ClCl → NCC1CCCCC1(Cl)C=O + hydrogen chloride, Cl: -138 | -133
- NCC1CCCCC1C=O + hydrogen peroxide, OO → NCC1CCCCC1C(=O)O + water, O: -373 | -364
- NCC1CCCCC1C=O + methylamine, CN → CN=CC1CCCCC1CN + water, O: -21 | -17
- NCC1CCCCC1Cc1ccccc1 + chlorine, ClCl → NCC1CCCCC1Cc1ccccc1Cl + hydrogen chloride, Cl: -124 | -121
- NCC1CCCCC1Cc1ccccc1 + chlorine, ClCl → NC(Cl)C1CCCCC1Cc1ccccc1 + hydrogen chloride, Cl: -153 | -149
- NCC1CCCCC1Cc1ccccc1 + chlorine, ClCl → NCC1CC(Cl)CCC1Cc1ccccc1 + hydrogen chloride, Cl: -132 | -129
- NCC1CCCCC1Cc1ccccc1 + methane, C → CC1CCCCC1Cc1ccccc1 + methylamine, CN: 18 | 9
- NCC1CCCCC1Cl + methane, C → CC1CCCCC1Cl + methylamine, CN: 20 | 10
- NCC1CCCCC1Cl → NCC1C=CCCC1 + hydrogen chloride, Cl: 72 | 24
- NCC1CCCCC1Cl + chlorine, ClCl → NCC1CCCC(Cl)C1Cl + hydrogen chloride, Cl: -125 | -123
- NCC1CCCCC1Cl + water, O → NCC1CCCCC1O + hydrogen chloride, Cl: 13 | 17
- NCC1CCCCC1O → NCC1CCCCC1=O + hydrogen, [H][H]: 69 | 30
- NCC1CCCCC1O → NCC1=CCCCC1 + water, O: 52 | 0
- NCC1CCCCC1O → NCC1C=CCCC1 + water, O: 59 | 8
- NCC1CCCCC1O + chlorine, ClCl → NCC1CCC(Cl)CC1O + hydrogen chloride, Cl: -133 | -131
- NCC1CCCCC1S + chlorine, ClCl → NCC1(Cl)CCCCC1S + hydrogen chloride, Cl: -138 | -132
- NCC1CCCCC1S + chlorine, ClCl → NCC1CCCC(Cl)C1S + hydrogen chloride, Cl: -129 | -127
- NCC1CCCCC1S + methane, C → CC1CCCCC1S + methylamine, CN: 19 | 10
- O=C(O)C1CCCCC1Br + methylamine, CN → CNC(=O)C1CCCCC1Br + water, O: -33 | -30
- O=C(O)C1CCCCC1Br + methane, C → CC1CCCCC1Br + formic acid, O=CO: 34 | 26
- O=C(O)C1CCCCC1Br + hydrogen chloride, Cl → O=C(O)C1CCCCC1Cl + hydrogen bromide, Br: 8 | 8
- O=C(O)C1CCCCC1Br → O=C(O)C1=CCCCC1 + hydrogen bromide, Br: 60 | 14
- O=C(O)C1CCCCC1C(=O)O → carboxycyclohexane, O=C(O)C1CCCCC1 + carbon dioxide, O=C=O: -20 | -67
- O=C(O)C1CCCCC1C(=O)O + methane, C → CC1CCCCC1C(=O)O + formic acid, O=CO: 40 | 30
- O=C(O)C1CCCCC1C(=O)O + methylamine, CN → CNC(=O)C1CCCCC1C(=O)O + water, O: -31 | -29
- O=C(O)C1CCCCC1C(=O)O + methanol, CO → COC(=O)C1CCCCC1C(=O)O + water, O: -21 | -18
- O=C(O)C1CCCCC1CO + chlorine, ClCl → O=C(O)C1CCCCC1(Cl)CO + hydrogen chloride, Cl: -127 | -124
- O=C(O)C1CCCCC1CO → hydroxymethylcyclohexane, OCC1CCCCC1 + carbon dioxide, O=C=O: -18 | -66
- O=C(O)C1CCCCC1CO → O=CC1CCCCC1C(=O)O + hydrogen, [H][H]: 71 | 32
- O=C(O)C1CCCCC1CO + methylamine, CN → CNC(=O)C1CCCCC1CO + water, O: -31 | -29
- O=C(O)C1CCCCC1Cc1ccccc1 + chlorine, ClCl → O=C(O)C1(Cl)CCCCC1Cc1ccccc1 + hydrogen chloride, Cl: -117 | -111
- O=C(O)C1CCCCC1Cc1ccccc1 + chlorine, ClCl → O=C(O)C1CCCCC1Cc1ccc(Cl)cc1 + hydrogen chloride, Cl: -124 | -121
- O=C(O)C1CCCCC1Cc1ccccc1 + methane, C → CC1CCCCC1Cc1ccccc1 + formic acid, O=CO: 44 | 35
- O=C(O)C1CCCCC1Cc1ccccc1 + chlorine, ClCl → O=C(O)C1CC(Cl)CCC1Cc1ccccc1 + hydrogen chloride, Cl: -133 | -130